Calculated conformers (gas phase, atoms numbered as in the SMILES, hydrogens last, ±0.4 kJ/mol)

C#CC[C@@H](C)c1cnn(CC)c1:

conformer: shape | energy above the lowest (kJ/mol)
1: C2-C3-C4-C5 -60°; C3-C4-C6-C7 99°; N8-N9-C10-C11 -78° | 0.0
2: C2-C3-C4-C5 62°; C3-C4-C6-C7 67°; N8-N9-C10-C11 68° | 0.2
3: C2-C3-C4-C5 -59°; C3-C4-C6-C7 104°; N8-N9-C10-C11 79° | 0.3
4: C2-C3-C4-C5 62°; C3-C4-C6-C7 -63°; N8-N9-C10-C11 -70° | 0.7
5: C2-C3-C4-C5 62°; C3-C4-C6-C7 -63°; N8-N9-C10-C11 77° | 0.8

C[C@@H]1NC(=O)[C@H]1c1ccc([N+](=O)[O-])cc1:

1: C4-C6-C7-C8 -38°; C9-C10-N11-O12 -1° | 0.0
2: C4-C6-C7-C8 165°; C9-C10-N11-O12 -179° | 0.5

CP(C)CSC(=O)Cc1ccc(Cl)cc1:

1: C1-P2-C4-S5 -70°; P2-C4-S5-C6 101°; C4-S5-C6-O7 8°; S5-C6-C8-C9 96°; C6-C8-C9-C10 79° | 0.0
2: C1-P2-C4-S5 -53°; P2-C4-S5-C6 160°; C4-S5-C6-O7 2°; S5-C6-C8-C9 105°; C6-C8-C9-C10 -111° | 5.7
3: C1-P2-C4-S5 -76°; P2-C4-S5-C6 157°; C4-S5-C6-O7 2°; S5-C6-C8-C9 103°; C6-C8-C9-C10 69° | 7.1
4: C1-P2-C4-S5 -76°; P2-C4-S5-C6 167°; C4-S5-C6-O7 3°; S5-C6-C8-C9 101°; C6-C8-C9-C10 72° | 7.2
5: C1-P2-C4-S5 -75°; P2-C4-S5-C6 -178°; C4-S5-C6-O7 -2°; S5-C6-C8-C9 -100°; C6-C8-C9-C10 -76° | 8.0

C=C[C@@H](OC/C=C/SC)[S@@](C)=O:

1: C1-C2-C3-O4 4°; C2-C3-O4-C5 -135°; C3-O4-C5-C6 -65°; O4-C5-C6-C7 117°; C6-C7-S8-C9 152° | 0.0
2: C1-C2-C3-O4 5°; C2-C3-O4-C5 -153°; C3-O4-C5-C6 -173°; O4-C5-C6-C7 -122°; C6-C7-S8-C9 -153° | 2.9
3: C1-C2-C3-O4 5°; C2-C3-O4-C5 -153°; C3-O4-C5-C6 -172°; O4-C5-C6-C7 4°; C6-C7-S8-C9 148° | 3.1
4: C1-C2-C3-O4 -15°; C2-C3-O4-C5 -153°; C3-O4-C5-C6 173°; O4-C5-C6-C7 123°; C6-C7-S8-C9 151° | 6.4
5: C1-C2-C3-O4 -14°; C2-C3-O4-C5 -150°; C3-O4-C5-C6 180°; O4-C5-C6-C7 123°; C6-C7-S8-C9 152° | 6.4

C=C[C@@H](OC/C=C\SC)[S@@](C)=O:

1: C1-C2-C3-O4 6°; C2-C3-O4-C5 -150°; C3-O4-C5-C6 70°; O4-C5-C6-C7 -119°; C6-C7-S8-C9 154° | 0.0
2: C1-C2-C3-O4 3°; C2-C3-O4-C5 -155°; C3-O4-C5-C6 177°; O4-C5-C6-C7 140°; C6-C7-S8-C9 -156° | 4.5
3: C1-C2-C3-O4 -4°; C2-C3-O4-C5 -88°; C3-O4-C5-C6 -179°; O4-C5-C6-C7 -137°; C6-C7-S8-C9 156° | 5.7
4: C1-C2-C3-O4 -11°; C2-C3-O4-C5 -148°; C3-O4-C5-C6 72°; O4-C5-C6-C7 -112°; C6-C7-S8-C9 -178° | 7.4

C=C[C@@H](OC/C=C\SC)[S@](C)=O:

1: C1-C2-C3-O4 2°; C2-C3-O4-C5 -146°; C3-O4-C5-C6 73°; O4-C5-C6-C7 -115°; C6-C7-S8-C9 175° | 0.0
2: C1-C2-C3-O4 130°; C2-C3-O4-C5 -164°; C3-O4-C5-C6 69°; O4-C5-C6-C7 -110°; C6-C7-S8-C9 178° | 4.4
3: C1-C2-C3-O4 -6°; C2-C3-O4-C5 -86°; C3-O4-C5-C6 -72°; O4-C5-C6-C7 112°; C6-C7-S8-C9 -170° | 4.7
4: C1-C2-C3-O4 -5°; C2-C3-O4-C5 -86°; C3-O4-C5-C6 176°; O4-C5-C6-C7 -138°; C6-C7-S8-C9 155° | 7.9
5: C1-C2-C3-O4 -5°; C2-C3-O4-C5 -86°; C3-O4-C5-C6 179°; O4-C5-C6-C7 -140°; C6-C7-S8-C9 156° | 7.9